Conformers, calculated (isolated molecules, atoms numbered as in the SMILES, hydrogens last, ±0.4 kJ/mol)

CN(C[Si](C)(C)C/N=N/c1ncccc1CO)c1cccc(Cl)c1:

conformer	shape	energy above the lowest (kJ/mol)
1	C1-N2-C3-Si4 104°; N2-C3-Si4-C5 175°; C3-Si4-C7-N8 -178°; Si4-C7-N8-N9 -101°; N8-N9-C10-N11 140°; hydrogen bond O17-H···N8 2.05 Å	0.00
2	C1-N2-C3-Si4 98°; N2-C3-Si4-C5 65°; C3-Si4-C7-N8 -176°; Si4-C7-N8-N9 -98°; N8-N9-C10-N11 -137°; hydrogen bond O17-H···N8 2.06 Å	1.73
3	C1-N2-C3-Si4 95°; N2-C3-Si4-C5 -54°; C3-Si4-C7-N8 62°; Si4-C7-N8-N9 106°; N8-N9-C10-N11 44°	2.67
4	C1-N2-C3-Si4 91°; N2-C3-Si4-C5 112°; C3-Si4-C7-N8 68°; Si4-C7-N8-N9 -93°; N8-N9-C10-N11 -140°	3.62
5	C1-N2-C3-Si4 87°; N2-C3-Si4-C5 106°; C3-Si4-C7-N8 56°; Si4-C7-N8-N9 -106°; N8-N9-C10-N11 -47°	5.15

NC(=O)[C@@H](c1ccccc1)[C@@H]1CO1:

conformer	shape	energy above the lowest (kJ/mol)
1	H14-N1-C2-O3 7°; N1-C2-C4-C5 -19°; C2-C4-C5-C6 91°; C2-C4-C11-C12 27°	0.00
2	H14-N1-C2-O3 -174°; N1-C2-C4-C5 100°; C2-C4-C5-C6 53°; C2-C4-C11-C12 151°	3.33
3	H14-N1-C2-O3 12°; N1-C2-C4-C5 67°; C2-C4-C5-C6 36°; C2-C4-C11-C12 -110°	4.30